**Conformers, calculated (gas phase, atoms numbered as in the SMILES, hydrogens last, machine-learned potential, ±0.1 kcal/mol)**

**C[S@@](=O)CC1CCC1**

conformer: shape, energy above the lowest (kcal/mol)
- 1: C1-S2-C4-C5 -177°; S2-C4-C5-C6 -174°, 0.00
- 2: C1-S2-C4-C5 -65°; S2-C4-C5-C6 -164°, 0.81
- 3: C1-S2-C4-C5 -176°; S2-C4-C5-C6 -75°, 0.84
- 4: C1-S2-C4-C5 -69°; S2-C4-C5-C6 -176°, 1.33
- 5: C1-S2-C4-C5 175°; S2-C4-C5-C6 54°, 1.36

**C[S@@](=O)CF**

- 1: C1-S2-C4-F5 64°, 0.00
- 2: C1-S2-C4-F5 -49°, 0.70

10
C[S@@](=O)CF conformer 1, 0.00 kcal/mol
C -0.88 -0.97 0.33
S -0.75 0.73 -0.21
O -0.87 1.59 1.00
C 1.04 0.68 -0.51
F 1.33 -0.21 -1.52
H -1.92 -1.15 0.57
H -0.26 -1.10 1.21
H -0.56 -1.62 -0.49
H 1.53 0.38 0.42
H 1.35 1.68 -0.80

10
C[S@@](=O)CF conformer 2, 0.70 kcal/mol
C -0.03 1.24 -0.54
S 1.05 -0.00 0.18
O 1.29 0.39 1.59
C -0.18 -1.34 0.17
F -1.38 -0.95 0.71
H -0.88 1.38 0.11
H -0.34 0.92 -1.53
H 0.56 2.15 -0.61
H 0.24 -2.14 0.78
H -0.32 -1.65 -0.86

**C[S@@](=O)COC(F)(F)F**

- 1: C1-S2-C4-O5 63°; S2-C4-O5-C6 101°; C4-O5-C6-F7 -57°, 0.00
- 2: C1-S2-C4-O5 -53°; S2-C4-O5-C6 -120°; C4-O5-C6-F7 177°, 1.07
- 3: C1-S2-C4-O5 -51°; S2-C4-O5-C6 -170°; C4-O5-C6-F7 -60°, 1.13
- 4: C1-S2-C4-O5 177°; S2-C4-O5-C6 -98°; C4-O5-C6-F7 58°, 1.40
- 5: C1-S2-C4-O5 174°; S2-C4-O5-C6 172°; C4-O5-C6-F7 58°, 1.52

14
C[S@@](=O)COC(F)(F)F conformer 1, 0.00 kcal/mol
C 1.26 -0.33 -1.67
S -0.45 -0.69 -1.29
O -0.68 -2.13 -1.58
C -0.23 -0.66 0.52
O 0.18 0.62 0.98
C -0.80 1.38 1.51
F -1.82 1.57 0.66
F -1.32 0.84 2.61
F -0.28 2.55 1.82
H 1.54 0.63 -1.24
H 1.35 -0.29 -2.76
H 1.88 -1.14 -1.28
H 0.55 -1.37 0.77
H -1.18 -0.98 0.95

14
C[S@@](=O)COC(F)(F)F conformer 2, 1.07 kcal/mol
C 0.73 -0.88 1.85
S -0.13 -1.65 0.48
O -1.57 -1.44 0.69
C 0.41 -0.45 -0.78
O 0.12 0.88 -0.37
C -0.69 1.57 -1.19
F -0.90 2.75 -0.65
F -0.14 1.75 -2.40
F -1.86 0.97 -1.39
H 1.80 -0.93 1.68
H 0.46 -1.46 2.73
H 0.38 0.15 1.95
H 1.49 -0.56 -0.91
H -0.11 -0.71 -1.70

14
C[S@@](=O)COC(F)(F)F conformer 3, 1.13 kcal/mol
C -0.08 0.53 -2.08
S -1.12 1.26 -0.81
O -2.39 0.51 -0.81
C -0.13 0.69 0.60
O 0.11 -0.70 0.49
C 0.65 -1.27 1.59
F 1.84 -0.72 1.90
F -0.12 -1.14 2.66
F 0.83 -2.55 1.34
H -0.52 0.81 -3.03
H -0.07 -0.55 -1.96
H 0.93 0.94 -1.99
H 0.80 1.26 0.61
H -0.73 0.91 1.49

14
C[S@@](=O)COC(F)(F)F conformer 4, 1.40 kcal/mol
C 0.49 -2.11 -0.83
S 0.71 -0.35 -1.13
O 0.17 -0.07 -2.47
C -0.60 0.11 0.06
O -0.70 1.52 0.16
C -0.05 2.07 1.20
F 1.25 1.78 1.20
F -0.20 3.37 1.14
F -0.53 1.64 2.38
H 0.79 -2.36 0.18
H 1.14 -2.62 -1.54
H -0.55 -2.38 -1.02
H -1.53 -0.25 -0.37
H -0.40 -0.36 1.03

**C[S@](=O)C[S@@](C)=O**

- 1: C1-S2-C4-S5 -80°; S2-C4-S5-C6 -63°, 0.00
- 2: C1-S2-C4-S5 -167°; S2-C4-S5-C6 -57°, 1.27
- 3: C1-S2-C4-S5 175°; S2-C4-S5-C6 63°, 2.43
- 4: C1-S2-C4-S5 -170°; S2-C4-S5-C6 169°, 5.76

15
C[S@](=O)C[S@@](C)=O conformer 1, 0.00 kcal/mol
C -0.06 -2.08 -0.66
S 1.03 -0.67 -0.65
O 2.40 -1.17 -0.39
C 0.47 0.01 0.95
S -1.06 0.97 0.91
C -0.47 2.29 -0.16
O -2.05 0.20 0.12
H -1.09 -1.72 -0.63
H 0.14 -2.63 -1.58
H 0.18 -2.71 0.20
H 0.34 -0.81 1.66
H 1.28 0.66 1.29
H -1.31 2.96 -0.30
H -0.14 1.88 -1.11
H 0.34 2.82 0.35

15
C[S@](=O)C[S@@](C)=O conformer 2, 1.27 kcal/mol
C 2.52 0.01 0.18
S 0.92 0.66 -0.35
O 0.51 1.63 0.69
C 0.01 -0.87 0.02
S -1.67 -0.92 -0.67
C -2.33 0.57 0.08
O -1.53 -0.66 -2.12
H 2.44 -0.34 1.20
H 2.83 -0.78 -0.50
H 3.21 0.85 0.12
H -0.03 -0.99 1.11
H 0.52 -1.71 -0.45
H -2.22 0.51 1.17
H -3.37 0.60 -0.20
H -1.80 1.44 -0.30

15
C[S@](=O)C[S@@](C)=O conformer 3, 2.43 kcal/mol
C 2.50 -0.29 0.12
S 0.85 -1.01 0.04
O 0.83 -1.92 -1.12
C 0.03 0.52 -0.49
S -1.73 0.31 -0.86
C -2.24 -0.17 0.79
O -2.22 1.69 -1.08
H 2.75 0.12 -0.86
H 2.52 0.48 0.89
H 3.17 -1.10 0.38
H 0.50 0.86 -1.41
H 0.11 1.28 0.29
H -1.79 -1.13 1.06
H -3.32 -0.26 0.76
H -1.95 0.61 1.49

15
C[S@](=O)C[S@@](C)=O conformer 4, 5.76 kcal/mol
C 1.97 -1.25 1.27
S 0.60 -0.18 1.73
O -0.36 -1.01 2.47
C -0.02 0.00 0.03
S -1.30 1.30 -0.06
C -1.32 1.35 -1.86
O -2.58 0.70 0.36
H 1.58 -2.12 0.75
H 2.44 -1.55 2.20
H 2.68 -0.70 0.65
H -0.46 -0.94 -0.29
H 0.81 0.30 -0.61
H -0.37 1.72 -2.24
H -1.54 0.35 -2.24
H -2.12 2.03 -2.13

**C[S@@](=O)C[SiH3]**

- 1: C1-S2-C4-Si5 -85°, 0.00
- 2: C1-S2-C4-Si5 -160°, 0.51
- 3: C1-S2-C4-Si5 66°, 0.65

13
C[S@@](=O)C[SiH3] conformer 1, 0.00 kcal/mol
C 0.99 1.17 -1.15
S -0.74 0.69 -1.08
O -0.84 -0.64 -1.73
C -0.81 0.36 0.69
Si -0.24 -1.41 1.05
H 1.60 0.38 -0.72
H 1.23 1.30 -2.21
H 1.12 2.12 -0.63
H -0.22 1.11 1.23
H -1.85 0.47 0.99
H -1.22 -2.39 0.58
H -0.13 -1.50 2.52
H 1.09 -1.66 0.47

13
C[S@@](=O)C[SiH3] conformer 2, 0.51 kcal/mol
C 1.54 0.22 -1.60
S 1.16 -0.12 0.13
O 1.29 1.17 0.85
C -0.61 -0.40 -0.07
Si -1.45 -0.19 1.61
H 2.61 0.43 -1.65
H 0.97 1.09 -1.91
H 1.29 -0.65 -2.20
H -1.00 0.33 -0.78
H -0.76 -1.41 -0.46
H -2.79 -0.79 1.50
H -1.57 1.24 1.95
H -0.67 -0.91 2.63

13
C[S@@](=O)C[SiH3] conformer 3, 0.65 kcal/mol
C -0.38 0.88 1.49
S -1.33 -0.35 0.58
O -2.66 0.27 0.34
C -0.42 -0.25 -0.96
Si 1.37 -0.83 -0.89
H -0.89 1.02 2.44
H -0.38 1.81 0.92
H 0.64 0.52 1.66
H -0.98 -0.89 -1.64
H -0.50 0.78 -1.32
H 2.22 0.21 -0.28
H 1.84 -1.10 -2.26
H 1.46 -2.06 -0.08